Bridge cut from potassium bromide, K34Br34, heated, 1.5 ps at each temperature, computed

| temperature (K) | bonds left from before heating | pieces | outcome |
| --- | --- | --- | --- |
| 300 | 100% | 1 | holds its shape |
| 700 | 96% | 1 | holds its shape |
| 1100 | 89% | 1 | bends but holds |
| 1600 | 71% | 1 | rearranges |
| 2200 | 46% | 1 | loses its order |


Spider cut from diamond, C10H16, heated, 1.5 ps at each temperature

temperature (K)  bonds left from before heating  pieces  outcome
300              100%                            1       holds its shape
700              100%                            1       holds its shape
1100             100%                            1       holds its shape
1600             100%                            1       holds its shape
2200             100%                            1       holds its shape

Relaxed (Å):
C -2.65 0.90 0.88
C -1.77 0.01 1.77
C -1.77 1.78 0.00
C -0.89 -0.87 0.88
C -0.89 0.90 -0.88
C -0.89 0.89 2.65
C -0.89 2.66 0.89
C -0.00 0.01 0.00
C -0.01 1.78 1.77
C 0.88 0.90 0.89
H -3.30 0.27 0.26
H -3.31 1.51 1.50
H -2.40 -0.62 2.40
H -2.40 2.42 -0.63
H -1.51 -1.52 0.26
H -0.26 -1.52 1.51
H -1.51 0.28 -1.53
H -0.26 1.52 -1.53
H -1.51 1.51 3.30
H -0.27 0.27 3.30
H -1.52 3.31 1.51
H -0.27 3.31 0.27
H 0.63 -0.61 -0.63
H 0.62 2.41 2.41
H 1.53 0.28 1.51
H 1.52 1.53 0.27


Stick-man cut from copper, Cu36

Root-mean-square spreads of the atoms along three axes (Å): as cut 5.7 × 2.6 × 0.9, relaxed 4.0 × 1.7 × 1.3

Energy released: 16.4 eV, error not measured

As cut (Å):
Cu (-5.40, -0.00, 5.40); Cu (-3.61, 0.01, -7.19); Cu (-3.61, -0.00, -3.58); Cu (-3.61, 0.03, 7.20); Cu (-3.60, 1.76, -5.37); Cu (-3.61, 1.83, 5.43); Cu (-1.80, 0.02, -5.36); Cu (-1.80, -0.01, -1.78); Cu (-1.81, -0.01, 1.80); Cu (-1.78, -0.01, 5.39); Cu (-1.82, 0.00, 8.96); Cu (-1.77, 1.79, -3.56); Cu (-1.83, 1.77, 7.19); Cu (0.04, -1.80, 9.02); Cu (-0.01, 0.02, -3.56); Cu (0.00, -0.01, 0.02); Cu (0.03, -0.02, 3.58); Cu (0.01, -0.01, 7.19); Cu (0.01, -0.02, 10.75); Cu (-0.02, 1.78, -1.79); Cu (-0.00, 1.81, 1.78); Cu (0.01, 1.80, 5.38); Cu (-0.01, 1.78, 8.96); Cu (1.78, 0.01, -5.37); Cu (1.80, -0.02, -1.83); Cu (1.80, -0.02, 1.83); Cu (1.82, -0.04, 5.38); Cu (1.77, 0.04, 8.98); Cu (1.78, 1.85, -7.17); Cu (1.82, 1.82, -3.58); Cu (1.79, 1.77, 7.15); Cu (3.61, -0.00, -7.18); Cu (3.57, -0.01, 7.16); Cu (3.57, 1.79, -5.41); Cu (5.39, -0.04, 8.98); Cu (5.40, 1.81, 7.20)

Relaxed (Å):
Cu (-2.93, 0.98, 5.04); Cu (-1.55, 1.65, -4.32); Cu (-3.54, -0.11, -1.35); Cu (-1.39, 1.84, 6.66); Cu (-3.80, 1.15, -3.46); Cu (-0.94, 2.24, 4.37); Cu (-1.96, -0.43, -3.24); Cu (-2.30, 0.92, 0.57); Cu (-1.85, 0.29, 2.94); Cu (-0.26, -1.72, 3.44); Cu (-0.79, -0.14, 5.21); Cu (-2.06, 1.69, -1.86); Cu (0.48, 3.43, 6.18); Cu (0.13, -2.20, 6.01); Cu (-1.16, -0.55, -0.96); Cu (-0.18, -0.33, 1.20); Cu (0.57, 0.54, 3.28); Cu (1.74, -1.00, 4.71); Cu (-0.89, -0.44, 7.57); Cu (-0.13, 1.71, -0.37); Cu (-0.64, 2.20, 1.91); Cu (1.24, 2.86, 3.47); Cu (0.44, 1.57, 8.06); Cu (0.18, -1.53, -2.68); Cu (1.33, -0.16, -0.83); Cu (1.66, 1.35, 1.28); Cu (2.90, 1.00, 3.49); Cu (1.49, -0.43, 7.10); Cu (0.01, -0.22, -4.73); Cu (0.17, 1.00, -2.66); Cu (1.24, 1.36, 5.48); Cu (1.47, -2.10, -4.65); Cu (3.43, 0.39, 5.79); Cu (2.15, -0.28, -3.19); Cu (2.62, 2.04, 7.37); Cu (3.05, 2.88, 5.13)


Wagon cut from magnesium oxide, Mg33O33

Root-mean-square spreads of the atoms along three axes (Å): as cut 4.2 × 3.9 × 1.8, relaxed 4.8 × 2.3 × 1.8

Energy released: 38.1 eV, ±2%